**Conformers (computed, isolated molecules, atoms numbered as in the SMILES, hydrogens last, ±0.4 kJ/mol)**

CC(=O)NCS(=O)(=O)[C@@H]1[C@@H]2SC[C@H]3O[C@H](Cl)N[C@]132:

conformer: shape | relative energy (kJ/mol)
- 1: C1-C2-N4-C5 176°; C2-N4-C5-S6 -96°; N4-C5-S6-O7 178°; C5-S6-C9-C10 -82° | 0.00
- 2: C1-C2-N4-C5 177°; C2-N4-C5-S6 -96°; N4-C5-S6-O7 176°; C5-S6-C9-C10 -82° | 0.29
- 3: C1-C2-N4-C5 -176°; C2-N4-C5-S6 99°; N4-C5-S6-O7 46°; C5-S6-C9-C10 -57° | 1.34
- 4: C1-C2-N4-C5 -171°; C2-N4-C5-S6 92°; N4-C5-S6-O7 171°; C5-S6-C9-C10 166°; hydrogen bond N17-H···O3 2.05 Å | 8.00
- 5: C1-C2-N4-C5 179°; C2-N4-C5-S6 98°; N4-C5-S6-O7 -171°; C5-S6-C9-C10 179° | 12.75

C=CC/N=C/Cc1ccccc1:

- 1: C1-C2-C3-N4 125°; C2-C3-N4-C5 -119°; N4-C5-C6-C7 -115°; C5-C6-C7-C8 63° | 0.00
- 2: C1-C2-C3-N4 -2°; C2-C3-N4-C5 123°; N4-C5-C6-C7 122°; C5-C6-C7-C8 112° | 0.44
- 3: C1-C2-C3-N4 -7°; C2-C3-N4-C5 114°; N4-C5-C6-C7 112°; C5-C6-C7-C8 104° | 0.47
- 4: C1-C2-C3-N4 -128°; C2-C3-N4-C5 121°; N4-C5-C6-C7 -115°; C5-C6-C7-C8 -112° | 0.51
- 5: C1-C2-C3-N4 -125°; C2-C3-N4-C5 120°; N4-C5-C6-C7 -121°; C5-C6-C7-C8 77° | 0.78

C=CC/N=C\Cc1ccccc1:

- 1: C1-C2-C3-N4 -6°; C2-C3-N4-C5 89°; N4-C5-C6-C7 -140°; C5-C6-C7-C8 -88° | 0.00
- 2: C1-C2-C3-N4 -7°; C2-C3-N4-C5 86°; N4-C5-C6-C7 117°; C5-C6-C7-C8 113° | 2.14
- 3: C1-C2-C3-N4 -128°; C2-C3-N4-C5 94°; N4-C5-C6-C7 -158°; C5-C6-C7-C8 -100° | 2.56
- 4: C1-C2-C3-N4 -1°; C2-C3-N4-C5 -179°; N4-C5-C6-C7 121°; C5-C6-C7-C8 115° | 4.51

C1CC[C@@H](N[C@@H]2CS2)COC1:

- 1: C3-C4-N5-C6 -57°; C4-N5-C6-C7 164° | 0.00
- 2: C3-C4-N5-C6 -65°; C4-N5-C6-C7 163° | 5.81
- 3: C3-C4-N5-C6 -167°; C4-N5-C6-C7 147° | 8.18
- 4: C3-C4-N5-C6 -160°; C4-N5-C6-C7 150° | 12.38
- 5: C3-C4-N5-C6 -54°; C4-N5-C6-C7 -81° | 18.88

CC[C@@H]1C[C@@H](CN)OC1=O:

- 1: C1-C2-C3-C4 -65°; C4-C5-C6-N7 57°; C5-C6-N7-H22 76° | 0.00
- 2: C1-C2-C3-C4 56°; C4-C5-C6-N7 59°; C5-C6-N7-H22 70° | 2.50
- 3: C1-C2-C3-C4 -179°; C4-C5-C6-N7 58°; C5-C6-N7-H22 69° | 2.96
- 4: C1-C2-C3-C4 -169°; C4-C5-C6-N7 56°; C5-C6-N7-H22 -168° | 2.98
- 5: C1-C2-C3-C4 -66°; C4-C5-C6-N7 172°; C5-C6-N7-H22 63° | 3.29

CC[C@@H]1C[C@H](CN)OC1=O:

- 1: C1-C2-C3-C4 -65°; C4-C5-C6-N7 -58°; C5-C6-N7-H22 -69° | 0.00
- 2: C1-C2-C3-C4 -65°; C4-C5-C6-N7 178°; C5-C6-N7-H22 -179° | 1.36
- 3: C1-C2-C3-C4 57°; C4-C5-C6-N7 -57°; C5-C6-N7-H22 -69° | 1.53
- 4: C1-C2-C3-C4 -65°; C4-C5-C6-N7 -177°; C5-C6-N7-H22 -62° | 2.51
- 5: C1-C2-C3-C4 -65°; C4-C5-C6-N7 -60°; C5-C6-N7-H22 -54° | 3.67